Calculated bond dissociation enthalpy by substituent (isolated molecules, 298.15 K, ±0.02 eV)

{"substituent": "fluoromethyl", "molecule": "COc1ccc(CC(O)CF)cc1", "product": "COc1ccc(C[CH]CF)cc1 + [OH]", "bond_dissociation_enthalpy_ev": 4.202}
{"substituent": "amino", "molecule": "COc1ccc(CC(N)O)cc1", "product": "COc1ccc(C[CH]N)cc1 + [OH]", "bond_dissociation_enthalpy_ev": 4.119}
{"substituent": "trimethylsilyl", "molecule": "COc1ccc(CC(O)[Si](C)(C)C)cc1", "product": "COc1ccc(C[CH][Si](C)(C)C)cc1 + [OH]", "bond_dissociation_enthalpy_ev": 3.903}
{"substituent": "hydroxy", "molecule": "COc1ccc(CC(O)O)cc1", "product": "COc1ccc(C[CH]O)cc1 + [OH]", "bond_dissociation_enthalpy_ev": 4.345}
{"substituent": "H", "molecule": "COc1ccc(CCO)cc1", "product": "[CH2]Cc1ccc(OC)cc1 + [OH]", "bond_dissociation_enthalpy_ev": 4.159}
{"substituent": "cyano", "molecule": "COc1ccc(CC(O)C#N)cc1", "product": "COc1ccc(C[CH]C#N)cc1 + [OH]", "bond_dissociation_enthalpy_ev": 3.759}
{"substituent": "hydroxymethyl", "molecule": "COc1ccc(CC(O)CO)cc1", "product": "COc1ccc(C[CH]CO)cc1 + [OH]", "bond_dissociation_enthalpy_ev": 4.273}

{"substituent": "hydroxymethyl", "molecule": "CC(=O)CCC(=O)OC(C)CCO", "product": "CC(=O)C[CH]C(=O)OC(C)CCO + [H]", "bond_dissociation_enthalpy_ev": 4.273}
{"substituent": "benzyl", "molecule": "CC(=O)CCC(=O)OC(C)CCc1ccccc1", "product": "CC(=O)C[CH]C(=O)OC(C)CCc1ccccc1 + [H]", "bond_dissociation_enthalpy_ev": 4.223}
{"substituent": "2-thienyl", "molecule": "CC(=O)CCC(=O)OC(C)Cc1cccs1", "product": "CC(=O)C[CH]C(=O)OC(C)Cc1cccs1 + [H]", "bond_dissociation_enthalpy_ev": 4.174}
{"substituent": "tert-butyl", "molecule": "CC(=O)CCC(=O)OC(C)CC(C)(C)C", "product": "CC(=O)C[CH]C(=O)OC(C)CC(C)(C)C + [H]", "bond_dissociation_enthalpy_ev": 4.160}
{"substituent": "H", "molecule": "CC(=O)CCC(=O)OC(C)C", "product": "CC(=O)C[CH]C(=O)OC(C)C + [H]", "bond_dissociation_enthalpy_ev": 4.159}
{"substituent": "fluoro", "molecule": "CC(=O)CCC(=O)OC(C)CF", "product": "CC(=O)C[CH]C(=O)OC(C)CF + [H]", "bond_dissociation_enthalpy_ev": 4.151}
{"substituent": "2-oxopropyl", "molecule": "CC(=O)CCC(=O)OC(C)CCC(C)=O", "product": "CC(=O)C[CH]C(=O)OC(C)CCC(C)=O + [H]", "bond_dissociation_enthalpy_ev": 4.176}